# Calculated bonds broken and formed (isolated molecules, 298.15 K, bond dissociation enthalpies in kcal/mol, ±0.5 kcal/mol)

CCc1c[nH]c(C)c1 + hydrogen sulfide (S) -> methanethiol (CS) + CCc1cc[nH]c1: ΔH 7.7 kcal/mol
  broken: C-C in CCc1c[nH]c(C)c1 110.6, S-H in hydrogen sulfide (S) 90.9
  formed: C-S in methanethiol (CS) 74.4, C-H in CCc1cc[nH]c1 119.4